Computed positions (Å) and forces (eV/Å, ±0.009), distorted molecules. Atoms in the order of the SMILES, hydrogens last

C=CCSSC[N+](=O)[O-]

Energy above the relaxed shape: 0.650 eV

{"atoms": ["C", "C", "C", "S", "S", "C", "N", "O", "O", "H", "H", "H", "H", "H", "H", "H"],
 "positions": [[2.307, -0.029, -0.672], [1.437, -1.036, -1.115], [0.261, -1.593, -0.398], [-1.33, -1.089, -1.161], [-1.252, 0.936, -1.142], [-1.884, 1.347, 0.491], [-0.846, 1.106, 1.543], [0.094, 1.88, 1.589], [-1.0, 0.128, 2.261], [3.042, 0.324, -1.162], [2.021, 0.331, 0.38], [1.623, -1.417, -2.112], [0.214, -2.682, -0.467], [0.251, -1.314, 0.653], [-2.747, 0.745, 0.749], [-2.092, 2.414, 0.498]],
 "forces": [[-8.541, -4.472, 5.036], [2.422, 2.062, -0.019], [0.252, 0.317, 0.166], [0.009, 0.027, -0.005], [-0.002, -0.007, -0.013], [-0.003, -0.003, -0.005], [-0.02, -0.013, 0.023], [0.015, 0.019, 0.004], [0.0, 0.005, -0.017], [5.016, 2.361, -3.425], [0.949, -0.143, -1.671], [-0.145, -0.172, -0.082], [0.059, 0.026, -0.028], [-0.015, -0.001, 0.028], [0.004, 0.0, 0.007], [0.003, -0.006, 0.001]]}

COC[C@@H](O)[C@H](O)CP(C)C

Energy above the relaxed shape: 9.164 eV

{"atoms": ["C", "O", "C", "C", "O", "C", "O", "C", "P", "C", "C", "H", "H", "H", "H", "H", "H", "H", "H", "H", "H", "H", "H", "H", "H", "H", "H", "H"],
 "positions": [[-2.408, 3.585, -0.098], [-1.384, 2.697, 0.037], [-0.947, 2.03, -1.234], [0.145, 0.947, -1.329], [1.332, 1.51, -0.949], [-0.294, -0.1, -0.086], [0.124, 0.581, 0.972], [0.619, -1.216, -0.278], [0.133, -2.474, 0.848], [1.308, -3.901, 0.224], [1.196, -1.942, 2.314], [-2.088, 4.464, -0.712], [-3.112, 3.47, -0.476], [-2.33, 3.855, 0.836], [-2.011, 1.544, -1.775], [-0.646, 3.054, -1.908], [0.055, 0.695, -2.369], [1.508, 1.817, -0.038], [-1.293, -0.116, -0.426], [-0.565, 1.222, 1.036], [0.419, -1.44, -1.277], [1.681, -0.832, -0.227], [1.349, -4.825, 0.771], [0.849, -4.248, -0.812], [2.187, -3.607, 0.166], [2.274, -1.812, 1.911], [1.261, -2.692, 2.883], [0.867, -1.175, 2.607]],
 "forces": [[19.867, 5.699, 5.615], [2.644, -4.788, -2.061], [-3.523, 3.313, -3.189], [-2.269, 2.151, 4.417], [2.924, 0.718, -1.45], [2.852, 1.747, -5.474], [-0.875, 0.672, 3.104], [1.071, 0.099, -0.228], [1.521, -2.914, 1.274], [-9.722, -2.512, -1.363], [5.615, -5.624, -10.35], [0.604, -0.053, 0.345], [-20.1, -5.458, -9.666], [-1.624, 2.437, 4.811], [2.8, 1.336, 1.418], [-0.648, -2.938, 1.312], [0.794, -0.751, -0.354], [-1.342, -0.872, -0.754], [-1.689, -1.149, 1.223], [-0.511, 1.562, 1.117], [0.037, -1.401, -1.697], [-1.096, -0.489, 0.145], [-0.547, -0.223, 0.802], [1.186, 0.929, 1.835], [8.068, 3.098, -1.044], [-1.639, 0.135, 0.501], [0.063, -5.432, 4.974], [-4.461, 10.708, 4.736]]}